**Reaction enthalpies from bond strengths, calculated (isolated molecules, 298.15 K, bond dissociation enthalpies in kJ/mol, from a machine-learned potential, ±2 kJ/mol)**

C=Cc1ccnc(SC)n1 + Br -> C=CBr + CSc1ncccn1
Broken: C-C in C=Cc1ccnc(SC)n1 470.5, Br-H in Br 364.7
Formed: C-Br in C=CBr 333.9, C-H in CSc1ncccn1 445.4
ΔH = 835.2 - 779.3 = 55.9 kJ/mol